Effects of one substituent, computed (gas phase, 298.15 K, ±0.5 kcal/mol):

Bond dissociation enthalpy

{"substituent": "ethyl", "molecule": "CCC(C)(O)O", "product": "CCC(C)([O])O + [H]", "bond_dissociation_enthalpy_kcal_per_mol": 106.8}
{"substituent": "vinyl", "molecule": "C=CC(C)(O)O", "product": "C=CC(C)([O])O + [H]", "bond_dissociation_enthalpy_kcal_per_mol": 106.8}
{"substituent": "isopropenyl", "molecule": "C=C(C)C(C)(O)O", "product": "C=C(C)C(C)([O])O + [H]", "bond_dissociation_enthalpy_kcal_per_mol": 107.1}
{"substituent": "2-thienyl", "molecule": "CC(O)(O)c1cccs1", "product": "CC([O])(O)c1cccs1 + [H]", "bond_dissociation_enthalpy_kcal_per_mol": 107.2}
{"substituent": "cyclopropyl", "molecule": "CC(O)(O)C1CC1", "product": "CC([O])(O)C1CC1 + [H]", "bond_dissociation_enthalpy_kcal_per_mol": 107.3}
{"substituent": "propynyl", "molecule": "CC#CC(C)(O)O", "product": "CC#CC(C)([O])O + [H]", "bond_dissociation_enthalpy_kcal_per_mol": 108.1}
{"substituent": "chloromethyl", "molecule": "CC(O)(O)CCl", "product": "CC([O])(O)CCl + [H]", "bond_dissociation_enthalpy_kcal_per_mol": 108.8}
{"substituent": "hydroxy", "molecule": "CC(O)(O)O", "product": "CC([O])(O)O + [H]", "bond_dissociation_enthalpy_kcal_per_mol": 110.9}

{"substituent": "dimethylamino", "molecule": "CN(C)c1cc(Cl)on1", "product": "CN(C)c1[c]c(Cl)on1 + [H]", "bond_dissociation_enthalpy_kcal_per_mol": 121.3}
{"substituent": "4-methylphenyl", "molecule": "Cc1ccc(-c2cc(Cl)on2)cc1", "product": "Cc1ccc(-c2[c]c(Cl)on2)cc1 + [H]", "bond_dissociation_enthalpy_kcal_per_mol": 121.7}
{"substituent": "cyclopropyl", "molecule": "Clc1cc(C2CC2)no1", "product": "Clc1[c]c(C2CC2)no1 + [H]", "bond_dissociation_enthalpy_kcal_per_mol": 121.8}
{"substituent": "ethyl", "molecule": "CCc1cc(Cl)on1", "product": "CCc1[c]c(Cl)on1 + [H]", "bond_dissociation_enthalpy_kcal_per_mol": 122.0}
{"substituent": "H", "molecule": "Clc1ccno1", "product": "Clc1[c]cno1 + [H]", "bond_dissociation_enthalpy_kcal_per_mol": 122.6}
{"substituent": "hydroxymethyl", "molecule": "OCc1cc(Cl)on1", "product": "OCc1[c]c(Cl)on1 + [H]", "bond_dissociation_enthalpy_kcal_per_mol": 122.9}
{"substituent": "methoxycarbonyl", "molecule": "COC(=O)c1cc(Cl)on1", "product": "COC(=O)c1[c]c(Cl)on1 + [H]", "bond_dissociation_enthalpy_kcal_per_mol": 124.0}
{"substituent": "nitro", "molecule": "O=[N+]([O-])c1cc(Cl)on1", "product": "O=[N+]([O-])c1[c]c(Cl)on1 + [H]", "bond_dissociation_enthalpy_kcal_per_mol": 124.9}

Deprotonation enthalpy

{"substituent": "nitro", "molecule": "CN1CCC([N+](=O)[O-])CC1", "product": "CN1CC[C-]([N+](=O)[O-])CC1", "deprotonation_enthalpy_kcal_per_mol": 355.6}
{"substituent": "formyl", "molecule": "CN1CCC(C=O)CC1", "product": "CN1CC[C-](C=O)CC1", "deprotonation_enthalpy_kcal_per_mol": 361.9}
{"substituent": "acetyl", "molecule": "CC(=O)C1CCN(C)CC1", "product": "CC(=O)[C-]1CCN(C)CC1", "deprotonation_enthalpy_kcal_per_mol": 366.4}
{"substituent": "methoxycarbonyl", "molecule": "COC(=O)C1CCN(C)CC1", "product": "COC(=O)[C-]1CCN(C)CC1", "deprotonation_enthalpy_kcal_per_mol": 366.7}
{"substituent": "carboxy", "molecule": "CN1CCC(C(=O)O)CC1", "product": "CN1CC[C-](C(=O)O)CC1", "deprotonation_enthalpy_kcal_per_mol": 367.0}
{"substituent": "methylsulfonyl", "molecule": "CN1CCC(S(C)(=O)=O)CC1", "product": "CN1CC[C-](S(C)(=O)=O)CC1", "deprotonation_enthalpy_kcal_per_mol": 367.7}
{"substituent": "carbamoyl", "molecule": "CN1CCC(C(N)=O)CC1", "product": "CN1CC[C-](C(N)=O)CC1", "deprotonation_enthalpy_kcal_per_mol": 373.4}
{"substituent": "cyano", "molecule": "CN1CCC(C#N)CC1", "product": "CN1CC[C-](C#N)CC1", "deprotonation_enthalpy_kcal_per_mol": 373.4}